**Conformers of C=C[C@@]1(C(N)=O)CS[C@](/C=N\O)(OC)C1, calculated (gas phase, atoms numbered as in the SMILES, hydrogens last, machine-learned potential, ±0.1 kcal/mol)**

conformer: shape | energy above the lowest (kcal/mol)
1: C1-C2-C3-C4 123°; C2-C3-C4-N5 -114°; C3-C4-N5-H19 -176°; S8-C9-C10-N11 175°; C10-N11-O12-H24 -179°; hydrogen bond N5-H···O13 1.99 Å | 0.00
2: C1-C2-C3-C4 -103°; C2-C3-C4-N5 -90°; C3-C4-N5-H19 -177°; S8-C9-C10-N11 178°; C10-N11-O12-H24 -179°; hydrogen bond N5-H···O13 2.20 Å | 1.23
3: C1-C2-C3-C4 -146°; C2-C3-C4-N5 -171°; C3-C4-N5-H19 178°; S8-C9-C10-N11 59°; C10-N11-O12-H24 180°; hydrogen bond N5-H···O13 2.00 Å | 2.12
4: C1-C2-C3-C4 114°; C2-C3-C4-N5 -63°; C3-C4-N5-H19 21°; S8-C9-C10-N11 65°; C10-N11-O12-H24 -178° | 2.26